**Computed conformers (isolated molecules, atoms numbered as in the SMILES, hydrogens last, machine-learned potential, ±0.1 kcal/mol)**

N#C[C@@H](Br)NC(=O)c1ccccc1

conformer: shape, ΔE (kcal/mol)
1: C2-C3-N5-C6 154°; C3-N5-C6-O7 -8°; N5-C6-C8-C9 20°, 0.00
2: C2-C3-N5-C6 149°; C3-N5-C6-O7 -10°; N5-C6-C8-C9 155°, 0.42
3: C2-C3-N5-C6 -56°; C3-N5-C6-O7 7°; N5-C6-C8-C9 158°, 3.51
4: C2-C3-N5-C6 -54°; C3-N5-C6-O7 10°; N5-C6-C8-C9 -156°, 4.18
5: C2-C3-N5-C6 165°; C3-N5-C6-O7 146°; N5-C6-C8-C9 141°, 4.30

O=P(O)(O)O/C=C/C1CCC1

1: O1-P2-O3-H12 25°; O1-P2-O4-H13 34°; O1-P2-O5-C6 41°; P2-O5-C6-C7 153°; C6-C7-C8-C9 -128°, 0.00
2: O1-P2-O3-H12 -176°; O1-P2-O4-H13 41°; O1-P2-O5-C6 34°; P2-O5-C6-C7 162°; C6-C7-C8-C9 -126°, 1.01
3: O1-P2-O3-H12 12°; O1-P2-O4-H13 175°; O1-P2-O5-C6 58°; P2-O5-C6-C7 -34°; C6-C7-C8-C9 -127°, 1.36

O=P(O)(O)O/C=C\C1CCC1

1: O1-P2-O3-H12 -27°; O1-P2-O4-H13 -41°; O1-P2-O5-C6 175°; P2-O5-C6-C7 164°; C6-C7-C8-C9 129°, 0.00
2: O1-P2-O3-H12 45°; O1-P2-O4-H13 27°; O1-P2-O5-C6 -179°; P2-O5-C6-C7 166°; C6-C7-C8-C9 128°, 0.07
3: O1-P2-O3-H12 176°; O1-P2-O4-H13 -35°; O1-P2-O5-C6 -37°; P2-O5-C6-C7 -162°; C6-C7-C8-C9 129°, 0.12
4: O1-P2-O3-H12 8°; O1-P2-O4-H13 -41°; O1-P2-O5-C6 -178°; P2-O5-C6-C7 -165°; C6-C7-C8-C9 128°, 0.21

C=C(C)[C@@H]1COC(=O)[C@@H]1C(=O)OC

1: C1-C2-C4-C5 3°; C7-C9-C10-O11 140°; C9-C10-O12-C13 -178°, 0.00
2: C1-C2-C4-C5 141°; C7-C9-C10-O11 -60°; C9-C10-O12-C13 -179°, 1.17
3: C1-C2-C4-C5 -133°; C7-C9-C10-O11 -30°; C9-C10-O12-C13 176°, 1.46
4: C1-C2-C4-C5 142°; C7-C9-C10-O11 122°; C9-C10-O12-C13 180°, 1.58

C=C(C)[C@@H]1COC(=O)[C@H]1C(=O)OC

1: C1-C2-C4-C5 -9°; C7-C9-C10-O11 82°; C9-C10-O12-C13 176°, 0.00
2: C1-C2-C4-C5 -123°; C7-C9-C10-O11 86°; C9-C10-O12-C13 176°, 0.20
3: C1-C2-C4-C5 -125°; C7-C9-C10-O11 82°; C9-C10-O12-C13 176°, 0.38
4: C1-C2-C4-C5 125°; C7-C9-C10-O11 -118°; C9-C10-O12-C13 -177°, 0.57
5: C1-C2-C4-C5 18°; C7-C9-C10-O11 89°; C9-C10-O12-C13 176°, 0.70

CCCCO[C@@]12CNC[C@@H]1[C@@H]([N+](=O)[O-])[C@H](OC)C2

1: C1-C2-C3-C4 -179°; C2-C3-C4-O5 -179°; C3-C4-O5-C6 -178°; C4-O5-C6-C7 59°; C10-C11-N12-O13 76°, 0.00
2: C1-C2-C3-C4 -64°; C2-C3-C4-O5 -174°; C3-C4-O5-C6 -176°; C4-O5-C6-C7 59°; C10-C11-N12-O13 75°, 0.60
3: C1-C2-C3-C4 65°; C2-C3-C4-O5 174°; C3-C4-O5-C6 161°; C4-O5-C6-C7 -73°; C10-C11-N12-O13 -109°, 1.30
4: C1-C2-C3-C4 178°; C2-C3-C4-O5 179°; C3-C4-O5-C6 176°; C4-O5-C6-C7 74°; C10-C11-N12-O13 -83°, 1.73
5: C1-C2-C3-C4 -64°; C2-C3-C4-O5 -176°; C3-C4-O5-C6 177°; C4-O5-C6-C7 -178°; C10-C11-N12-O13 66°, 2.00